**Bond lengths and angles (calculated, gas phase, atoms numbered as in the SMILES, hydrogens last)**

**C[C@]1(F)C[C@H]2[C@@H](NCCCS[C@H]2[N+](=O)[O-])[C@H]1NO**

| bond | length (Å) |
| --- | --- |
| C1-C2 | 1.506 |
| C2-F3 | 1.412 |
| C2-C4 | 1.511 |
| C4-C5 | 1.534 |
| C5-C6 | 1.547 |
| C6-N7 | 1.462 |
| N7-C8 | 1.465 |
| C8-C9 | 1.523 |
| C9-C10 | 1.523 |
| C10-S11 | 1.819 |
| S11-C12 | 1.817 |
| C12-N13 | 1.510 |
| N13=O14 | 1.221 |
| N13-O15 | 1.221 |
| C6-C16 | 1.566 |
| C16-N17 | 1.455 |
| N17-O18 | 1.439 |
| C16-C2 | 1.533 |
| C12-C5 | 1.526 |

| angle | value (degrees) |
| --- | --- |
| C1-C2-F3 | 107.4 |
| C1-C2-C4 | 116.0 |
| C1-C2-C16 | 116.2 |
| F3-C2-C4 | 107.1 |
| F3-C2-C16 | 106.3 |
| C4-C2-C16 | 103.2 |
| C2-C4-C5 | 103.2 |
| C4-C5-C6 | 106.1 |
| C4-C5-C12 | 112.2 |
| C6-C5-C12 | 118.6 |
| C5-C6-N7 | 113.2 |
| C5-C6-C16 | 104.1 |
| N7-C6-C16 | 111.6 |
| C6-N7-C8 | 115.3 |

**C[C@]1(F)C[C@H]2[C@@H](NCCCS[C@H]2[N+](=O)[O-])[C@@H]1NO**

| bond | length (Å) |
| --- | --- |
| C1-C2 | 1.505 |
| C2-F3 | 1.414 |
| C2-C4 | 1.512 |
| C4-C5 | 1.535 |
| C5-C6 | 1.542 |
| C6-N7 | 1.455 |
| N7-C8 | 1.468 |
| C8-C9 | 1.521 |
| C9-C10 | 1.516 |
| C10-S11 | 1.812 |
| S11-C12 | 1.800 |
| C12-N13 | 1.533 |
| N13=O14 | 1.224 |
| N13-O15 | 1.216 |
| C6-C16 | 1.538 |
| C16-N17 | 1.454 |
| N17-O18 | 1.439 |
| C16-C2 | 1.547 |
| C12-C5 | 1.532 |

| angle | value (degrees) |
| --- | --- |
| C1-C2-F3 | 106.8 |
| C1-C2-C4 | 116.2 |
| C1-C2-C16 | 117.0 |
| F3-C2-C4 | 106.4 |
| F3-C2-C16 | 105.2 |
| C4-C2-C16 | 104.4 |
| C2-C4-C5 | 103.2 |
| C4-C5-C6 | 102.1 |
| C4-C5-C12 | 111.9 |
| C6-C5-C12 | 119.1 |
| C5-C6-N7 | 117.0 |
| C5-C6-C16 | 104.2 |
| N7-C6-C16 | 109.3 |
| C6-N7-C8 | 115.4 |

**C[C@]1(F)C[C@H]2[C@@H](NCCCS[C@@H]2[N+](=O)[O-])[C@H]1NO**

| bond | length (Å) |
| --- | --- |
| C1-C2 | 1.506 |
| C2-F3 | 1.407 |
| C2-C4 | 1.515 |
| C4-C5 | 1.541 |
| C5-C6 | 1.544 |
| C6-N7 | 1.459 |
| N7-C8 | 1.453 |
| C8-C9 | 1.534 |
| C9-C10 | 1.526 |
| C10-S11 | 1.812 |
| S11-C12 | 1.793 |
| C12-N13 | 1.515 |
| N13=O14 | 1.222 |
| N13-O15 | 1.219 |
| C6-C16 | 1.559 |
| C16-N17 | 1.445 |
| N17-O18 | 1.447 |
| C16-C2 | 1.526 |
| C12-C5 | 1.517 |

| angle | value (degrees) |
| --- | --- |
| C1-C2-F3 | 107.6 |
| C1-C2-C4 | 116.1 |
| C1-C2-C16 | 115.6 |
| F3-C2-C4 | 107.0 |
| F3-C2-C16 | 107.5 |
| C4-C2-C16 | 102.5 |
| C2-C4-C5 | 104.5 |
| C4-C5-C6 | 106.7 |
| C4-C5-C12 | 111.4 |
| C6-C5-C12 | 111.7 |
| C5-C6-N7 | 113.8 |
| C5-C6-C16 | 104.3 |
| N7-C6-C16 | 109.3 |
| C6-N7-C8 | 122.7 |

**C[C@]1(F)C[C@@H]2[C@H](NCCCS[C@H]2[N+](=O)[O-])[C@@H]1NO**

| bond | length (Å) |
| --- | --- |
| C1-C2 | 1.504 |
| C2-F3 | 1.413 |
| C2-C4 | 1.522 |
| C4-C5 | 1.543 |
| C5-C6 | 1.549 |
| C6-N7 | 1.457 |
| N7-C8 | 1.461 |
| C8-C9 | 1.528 |
| C9-C10 | 1.524 |
| C10-S11 | 1.819 |
| S11-C12 | 1.798 |
| C12-N13 | 1.515 |
| N13=O14 | 1.218 |
| N13-O15 | 1.224 |
| C6-C16 | 1.541 |
| C16-N17 | 1.453 |
| N17-O18 | 1.441 |
| C16-C2 | 1.525 |
| C12-C5 | 1.513 |

| angle | value (degrees) |
| --- | --- |
| C1-C2-F3 | 107.2 |
| C1-C2-C4 | 115.0 |
| C1-C2-C16 | 118.0 |
| F3-C2-C4 | 106.6 |
| F3-C2-C16 | 104.5 |
| C4-C2-C16 | 104.5 |
| C2-C4-C5 | 106.0 |
| C4-C5-C6 | 105.9 |
| C4-C5-C12 | 113.0 |
| C6-C5-C12 | 110.7 |
| C5-C6-N7 | 118.5 |
| C5-C6-C16 | 104.4 |
| N7-C6-C16 | 113.1 |
| C6-N7-C8 | 121.0 |

**N[C@H](C=O)C(=O)NCc1ccncc1**

| bond | length (Å) |
| --- | --- |
| N1-C2 | 1.446 |
| C2-C3 | 1.519 |
| C3=O4 | 1.206 |
| C2-C5 | 1.533 |
| C5=O6 | 1.222 |
| C5-N7 | 1.342 |
| N7-C8 | 1.448 |
| C8-C9 | 1.507 |
| C9:C10 | 1.394 |
| C10:C11 | 1.387 |
| C11:N12 | 1.338 |
| N12:C13 | 1.333 |
| C13:C14 | 1.392 |
| C14:C9 | 1.388 |

| angle | value (degrees) |
| --- | --- |
| N1-C2-C3 | 111.1 |
| N1-C2-C5 | 114.2 |
| C3-C2-C5 | 106.4 |
| C2-C3-O4 | 122.2 |
| C2-C5-O6 | 120.2 |
| C2-C5-N7 | 114.4 |
| O6-C5-N7 | 125.4 |
| C5-N7-C8 | 122.2 |
| N7-C8-C9 | 112.6 |
| C8-C9-C10 | 120.6 |
| C8-C9-C14 | 121.7 |
| C10-C9-C14 | 117.7 |
| C9-C10-C11 | 118.8 |
| C10-C11-N12 | 124.0 |

**CC(=O)/C=C\C[SiH3]**

| bond | length (Å) |
| --- | --- |
| C1-C2 | 1.508 |
| C2=O3 | 1.219 |
| C2-C4 | 1.478 |
| C4=C5 | 1.345 |
| C5-C6 | 1.486 |
| C6-Si7 | 1.884 |

| angle | value (degrees) |
| --- | --- |
| C1-C2-O3 | 121.3 |
| C1-C2-C4 | 115.8 |
| O3-C2-C4 | 122.9 |
| C2-C4-C5 | 125.0 |
| C4-C5-C6 | 127.5 |
| C5-C6-Si7 | 110.3 |